**Calculated reaction thermochemistry (isolated molecules, 298.15 K, from a machine-learned potential, ±3 kJ/mol)**

reaction: type | heat of reaction (kJ/mol) | Gibbs energy of reaction (kJ/mol) | log10 K
O=[N+]([O-])OCc1ccccc1 + O[N+](=O)[O-] -> O=[N+]([O-])OCc1ccccc1[N+](=O)[O-] + O: nitration of the aromatic ring with nitric acid | -116.4 | -108.7 | 19.0
O=[N+]([O-])OCc1ccccc1 + C -> CO[N+](=O)[O-] + Cc1ccccc1: exchange of groups with methane | 16.3 | 4.3 | -0.8
O=[N+]([O-])OCc1ccccc1 + ClCl -> O=[N+]([O-])OCc1ccccc1Cl + Cl: chlorination of the aromatic ring | -120.5 | -117.1 | 20.5
O=[N+]([O-])OCc1ccccc1 + O[N+](=O)[O-] -> O=[N+]([O-])OCc1ccc([N+](=O)[O-])cc1 + O: nitration of the aromatic ring with nitric acid | -123.4 | -117.2 | 20.5
O=[N+]([O-])OCc1ccccc1 + ClCl -> O=[N+]([O-])OCc1cccc(Cl)c1 + Cl: chlorination of the aromatic ring | -120.9 | -118.2 | 20.7
O=[N+]([O-])OCc1ccccc1 + ClCl -> O=[N+]([O-])OC(Cl)c1ccccc1 + Cl: chlorination of a saturated carbon | -117.4 | -115.6 | 20.3
O=[N+]([O-])OCc1ccccc1 + O -> OCc1ccccc1 + O[N+](=O)[O-]: hydrolysis of the nitrate | 25.0 | 17.3 | -3.0
O=[N+]([O-])OCc1ccco1 + O -> OCc1ccco1 + O[N+](=O)[O-]: hydrolysis of the nitrate | 22.6 | 15.5 | -2.7
O=[N+]([O-])OCc1ccco1 + O[N+](=O)[O-] -> O=[N+]([O-])OCc1occc1[N+](=O)[O-] + O: nitration of the aromatic ring with nitric acid | -105.9 | -98.4 | 17.2
O=[N+]([O-])OCc1ccco1 + ClCl -> O=[N+]([O-])OCc1occc1Cl + Cl: chlorination of the aromatic ring | -107.5 | -104.8 | 18.4
O=[N+]([O-])OCc1ccco1 + ClCl -> O=[N+]([O-])OCc1cc(Cl)co1 + Cl: chlorination of the aromatic ring | -106.5 | -104.1 | 18.2
O=[N+]([O-])OCc1ccco1 + ClCl -> O=[N+]([O-])OC(Cl)c1ccco1 + Cl: chlorination of a saturated carbon | -108.2 | -106.5 | 18.7
O=[N+]([O-])OCc1ccco1 + O[N+](=O)[O-] -> O=[N+]([O-])OCc1ccc([N+](=O)[O-])o1 + O: nitration of the aromatic ring with nitric acid | -100.6 | -93.8 | 16.4
O=[N+]([O-])OCc1ccco1 + C -> CO[N+](=O)[O-] + Cc1ccco1: exchange of groups with methane | 9.6 | 0.2 | -0.0